Reaction energies, computed (gas phase, 298.15 K, from a machine-learned potential, ±0.5 kcal/mol)

reaction: type; reaction enthalpy (kcal/mol)
chlorocyclohexane, ClC1CCCCC1 + hydrogen chloride, Cl = cyclohexane, C1CCCCC1 + chlorine, ClCl: reverse of the chlorination of a saturated carbon; 32.6